Enthalpies of isomers (computed, isolated molecules, 298.15 K)

C19H21FN2O2 (±4 kJ/mol):

isomer: relative enthalpy (kJ/mol)
O=C(Cc1cccc([C@H](O)c2ccnnc2)c1F)C1CCCCC1: 2
C#Cc1c(F)cc(CC[C@H]2CC[C@H](C(N)=O)[C@@H]3C[C@H]23)cc1C(N)=O: 0

C8H13Cl (±1.7 kJ/mol):

ClCC/C=C/C1CCC1: 0
C=CC[C@H](Cl)CC1CC1: 5

C11H11ClO2 (±1 kJ/mol):

COC(=O)/C=C/c1cccc(CCl)c1: 0
COC(=O)/C=C\c1cccc(CCl)c1: 20

C11H21ClN2OS (±1.1 kJ/mol):

CC(C)[C@]1(Cl)NCS[C@H]2NC[C@H](O)CC[C@@H]21: 2
CC(C)[C@]1(Cl)NCS[C@H]2NC[C@@H](O)CC[C@H]21: 24
CC(C)[C@]1(Cl)NCS[C@H]2NC[C@H](O)CC[C@H]21: 18
CC(C)[C@]1(Cl)NCS[C@@H]2NC[C@H](O)CC[C@H]21: 0